**Calculated geometry and vibrations (gas phase, Å, at the energy minimum)**

OB(O)NC(=S)NC1CCC1, C5H11BN2O2S:

Frequencies (harmonic, cm-1): 41, 47, 89, 99, 132, 183, 238, 282, 314, 372, 441, 475, 492, 518, 606, 621, 649, 661, 694, 746, 754, 785, 799, 918, 938, 960, 966, 995, 1037, 1078, 1130, 1141, 1177, 1206, 1236, 1259, 1265, 1271, 1288, 1307, 1334, 1386, 1440, 1469, 1482, 1494, 1518, 1542, 1577, 3032, 3063, 3069, 3083, 3128, 3134, 3149, 3498, 3603, 3629, 3884
Zero-point energy: 471 kJ/mol
Entropy at 298.15 K (vibrations below 60 cm^-1 counted as 60): 445.8 J/(mol K)
Rotational constants (GHz): 1.484, 0.545, 0.414

22
OB(O)NC(=S)NC1CCC1 C5H11BN2O2S
O 0.2349 3.9854 -1.0354
B 0.6287 2.7357 -1.3301
O 1.3371 2.4466 -2.4621
N 0.3573 1.5650 -0.5062
C -0.3107 1.4847 0.6751
S -1.0153 2.7893 1.4598
N -0.3899 0.2545 1.2163
C 0.1561 -0.9580 0.6609
C -0.5208 -1.6249 -0.5632
C -0.2313 -2.9865 0.1056
C -0.1094 -2.2448 1.4556
H -0.2624 3.9929 -0.1944
H 1.4958 3.2363 -2.9809
H 0.7018 0.6943 -0.8779
H -0.9118 0.2061 2.0745
H 1.2292 -0.8410 0.4874
H -0.1063 -1.4358 -1.5512
H -1.5859 -1.3987 -0.5650
H -0.9901 -3.7586 0.0245
H 0.7271 -3.3914 -0.2126
H 0.6452 -2.5645 2.1689
H -1.0793 -2.1866 1.9501

C=CCc1ccc(CCO)[nH]1, C9H13NO:

Frequencies (harmonic, cm-1): 35, 55, 78, 108, 140, 175, 232, 275, 314, 355, 381, 415, 484, 566, 596, 638, 652, 704, 772, 784, 838, 874, 911, 933, 943, 950, 1009, 1016, 1023, 1053, 1065, 1098, 1118, 1180, 1204, 1233, 1257, 1282, 1285, 1311, 1317, 1333, 1380, 1446, 1455, 1457, 1466, 1476, 1486, 1525, 1558, 1637, 1690, 3018, 3028, 3032, 3067, 3083, 3099, 3139, 3154, 3233, 3238, 3253, 3637, 3859
Zero-point energy: 541 kJ/mol
Entropy at 298.15 K (vibrations below 60 cm^-1 counted as 60): 442.3 J/(mol K)
Rotational constants (GHz): 1.482, 0.798, 0.545

24
C=CCc1ccc(CCO)[nH]1 C9H13NO
C 3.1324 1.2740 -0.8355
C 2.1456 0.7804 -1.5823
C 1.7661 -0.6709 -1.6255
C 0.3805 -0.8993 -1.1149
C -0.7128 -1.5042 -1.6866
C -1.7838 -1.4267 -0.7504
C -1.3113 -0.7758 0.3644
C -1.9820 -0.4202 1.6481
C -1.7904 1.0291 2.0507
O -0.4123 1.2087 2.3841
N 0.0051 -0.4696 0.1311
H 3.3587 2.3305 -0.8262
H 3.7467 0.6269 -0.2223
H 1.5405 1.4498 -2.1841
H 2.4918 -1.2476 -1.0462
H 1.8062 -1.0389 -2.6517
H -0.7357 -1.9527 -2.6652
H -2.7839 -1.8061 -0.8744
H -3.0486 -0.6172 1.5414
H -1.6173 -1.0461 2.4666
H -2.4167 1.2618 2.9150
H -2.0703 1.6864 1.2238
H -0.2656 2.1339 2.5844
H 0.5570 0.0939 0.7556

NC(=O)C(F)(F)c1nc(OC(F)F)ns1, C5H3F4N3O2S:

Frequencies (harmonic, cm-1): 26, 32, 39, 64, 84, 107, 180, 225, 256, 266, 311, 314, 342, 372, 414, 454, 502, 559, 567, 587, 626, 645, 664, 710, 745, 773, 804, 883, 964, 1064, 1105, 1136, 1142, 1146, 1194, 1198, 1284, 1372, 1403, 1415, 1422, 1509, 1568, 1626, 1803, 3156, 3610, 3750
Zero-point energy: 266 kJ/mol
Entropy at 298.15 K (vibrations below 60 cm^-1 counted as 60): 498.8 J/(mol K)
Rotational constants (GHz): 1.140, 0.271, 0.249

18
NC(=O)C(F)(F)c1nc(OC(F)F)ns1 C5H3F4N3O2S
N -1.4159 -3.2055 -0.1628
C -0.9637 -2.3253 -1.0711
O -0.0879 -2.5158 -1.8826
C -1.6496 -0.9447 -1.0336
F -2.1516 -0.6793 -2.2577
F -2.6853 -0.9346 -0.1582
C -0.6705 0.1312 -0.6664
N -0.0803 0.1687 0.4968
C 0.7465 1.2456 0.4784
O 1.4653 1.4619 1.5927
C 2.3142 2.5562 1.5652
F 3.1817 2.3666 2.5564
F 1.6195 3.6710 1.8283
N 0.8288 2.0091 -0.5823
S -0.1884 1.3844 -1.7127
H -2.1220 -2.9523 0.5013
H -0.9668 -4.1010 -0.1056
H 2.8261 2.6638 0.6137

NS(=O)(=O)[C@@H]1C[C@@H](Cl)C1, C4H8ClNO2S:

Frequencies (harmonic, cm-1): 66, 77, 156, 200, 209, 267, 292, 388, 400, 432, 513, 535, 587, 624, 710, 810, 847, 901, 948, 954, 1009, 1050, 1058, 1090, 1099, 1172, 1190, 1206, 1254, 1272, 1292, 1305, 1325, 1406, 1470, 1492, 1593, 3088, 3092, 3126, 3146, 3155, 3164, 3540, 3653
Zero-point energy: 342 kJ/mol
Entropy at 298.15 K (vibrations below 60 cm^-1 counted as 60): 401.7 J/(mol K)
Rotational constants (GHz): 3.232, 0.618, 0.598

17
NS(=O)(=O)[C@@H]1C[C@@H](Cl)C1 C4H8ClNO2S
N 2.1950 1.1939 -0.4827
S 1.5182 -0.1165 0.2448
O 2.1469 -0.2936 1.5146
O 1.4777 -1.1717 -0.7211
C -0.1379 0.4191 0.5394
C -1.0341 -0.7544 1.0117
C -1.5639 -0.8658 -0.4259
Cl -3.3158 -1.0715 -0.6161
C -0.9957 0.5267 -0.7416
H 2.5124 0.9729 -1.4152
H 2.9216 1.5957 0.0918
H -0.0718 1.2918 1.1831
H -0.5432 -1.6274 1.4327
H -1.7998 -0.3934 1.6934
H -1.0798 -1.6534 -0.9909
H -1.7512 1.3005 -0.6287
H -0.4785 0.6471 -1.6894

O=C[C@H]1C(=O)NC(=O)[C@H]1Oc1ccccc1, C11H9NO4:

Frequencies (harmonic, cm-1): 22, 37, 51, 72, 113, 137, 178, 208, 221, 266, 342, 379, 419, 445, 464, 511, 558, 603, 620, 627, 647, 662, 703, 741, 753, 768, 839, 841, 887, 914, 942, 968, 983, 1001, 1005, 1020, 1048, 1100, 1110, 1130, 1172, 1195, 1199, 1244, 1260, 1274, 1308, 1324, 1357, 1361, 1374, 1379, 1424, 1493, 1532, 1642, 1650, 1782, 1808, 1852, 2996, 3084, 3105, 3188, 3196, 3206, 3214, 3219, 3620
Zero-point energy: 489 kJ/mol
Entropy at 298.15 K (vibrations below 60 cm^-1 counted as 60): 488.9 J/(mol K)
Rotational constants (GHz): 0.981, 0.356, 0.284

25
O=C[C@H]1C(=O)NC(=O)[C@H]1Oc1ccccc1 C11H9NO4
O 2.5040 -0.0649 2.5890
C 2.6136 0.0844 1.4002
C 2.0470 1.3005 0.6910
C 2.8377 1.7012 -0.5423
O 4.0329 1.7204 -0.6664
N 1.9178 2.0796 -1.5069
C 0.5987 1.8758 -1.1485
O -0.3631 2.2169 -1.7849
C 0.6197 1.0927 0.1761
O 0.4660 -0.2873 -0.0969
C -0.8050 -0.8231 -0.0443
C -0.8624 -2.1892 0.2119
C -2.0962 -2.8189 0.2741
C -3.2686 -2.0904 0.0884
C -3.1936 -0.7294 -0.1705
C -1.9614 -0.0823 -0.2472
H 3.1248 -0.6546 0.7674
H 2.0710 2.1377 1.3896
H 2.1880 2.4725 -2.3947
H -0.1492 1.4449 0.8612
H 0.0576 -2.7339 0.3668
H -2.1420 -3.8794 0.4764
H -4.2289 -2.5820 0.1413
H -4.0962 -0.1571 -0.3298
H -1.9123 0.9658 -0.5011

CC(C)(CC(N)=O)C1([C@](C)(C(F)F)n2cnnc2NN)CNC1, C13H23F2N7O:

Frequencies (harmonic, cm-1): 37, 51, 64, 66, 77, 87, 100, 132, 146, 156, 172, 192, 219, 224, 234, 250, 264, 281, 284, 289, 313, 327, 335, 342, 356, 361, 366, 372, 397, 403, 429, 431, 470, 503, 514, 548, 572, 588, 625, 661, 671, 682, 691, 720, 740, 773, 811, 830, 853, 876, 911, 914, 925, 928, 948, 953, 969, 976, 994, 1009, 1016, 1059, 1060, 1067, 1088, 1094, 1098, 1110, 1128, 1151, 1162, 1178, 1180, 1194, 1207, 1216, 1238, 1251, 1261, 1270, 1293, 1302, 1327, 1348, 1357, 1366, 1390, 1405, 1408, 1410, 1419, 1428, 1434, 1448, 1473, 1490, 1501, 1508, 1515, 1522, 1527, 1533, 1540, 1543, 1547, 1595, 1628, 1707, 1760, 3038, 3041, 3043, 3048, 3080, 3094, 3100, 3117, 3123, 3132, 3147, 3152, 3155, 3162, 3168, 3202, 3291, 3456, 3548, 3552, 3561, 3602, 3743
Zero-point energy: 1015 kJ/mol
Entropy at 298.15 K (vibrations below 60 cm^-1 counted as 60): 650.0 J/(mol K)
Rotational constants (GHz): 0.374, 0.216, 0.182

46
CC(C)(CC(N)=O)C1([C@](C)(C(F)F)n2cnnc2NN)CNC1 C13H23F2N7O
C -1.6959 0.3258 -1.4228
C -0.2610 -0.1452 -1.1678
C -0.3045 -1.6537 -0.8796
C 0.5608 0.0064 -2.4882
C -0.2011 -0.4204 -3.7289
N -0.5168 0.5951 -4.5813
O -0.5334 -1.5680 -3.9610
C 0.4461 0.7096 -0.0367
C -0.2692 0.7702 1.3664
C -1.3811 1.8264 1.3949
C 0.7020 1.1436 2.5151
F -0.0098 1.3235 3.6546
F 1.3335 2.3216 2.2620
N -0.8271 -0.5213 1.8017
C -2.1521 -0.8401 1.9858
N -2.2964 -2.0529 2.4270
N -1.0263 -2.5928 2.5511
C -0.1822 -1.6728 2.1748
N 1.2035 -1.8250 2.1740
N 1.6528 -3.1192 2.5639
C 0.8269 2.1342 -0.5484
N 2.2154 1.6909 -0.7918
C 1.9915 0.4517 -0.0205
H -2.3408 0.0923 -0.5788
H -1.7525 1.3955 -1.6302
H -2.1084 -0.2041 -2.2800
H -1.0548 -1.9258 -0.1428
H -0.5501 -2.1690 -1.8055
H 0.6680 -2.0326 -0.5592
H 0.9214 1.0204 -2.6265
H 1.4410 -0.6337 -2.4360
H -0.1060 1.5027 -4.4806
H -0.9317 0.3477 -5.4619
H -2.0976 1.6878 0.5960
H -1.8974 1.7991 2.3497
H -0.9427 2.8136 1.2895
H 1.4479 0.3823 2.7144
H -2.9585 -0.1593 1.7879
H 1.5994 -1.6170 1.2689
H 0.9102 -3.7850 2.3658
H 1.7436 -3.0982 3.5712
H 0.2991 2.4695 -1.4432
H 0.7500 2.9087 0.2059
H 2.9074 2.2995 -0.3781
H 2.3264 -0.4493 -0.5370
H 2.4506 0.4672 0.9664